# Bond lengths and angles (calculated, isolated molecules, atoms numbered as in the SMILES, hydrogens last)

## COCOC(=N)COc1ccccc1

| bond | length (Å) |
| --- | --- |
| C1-O2 | 1.418 |
| O2-C3 | 1.373 |
| C3-O4 | 1.439 |
| O4-C5 | 1.342 |
| C5=N6 | 1.264 |
| C5-C7 | 1.505 |
| C7-O8 | 1.406 |
| O8-C9 | 1.366 |
| C9:C10 | 1.395 |
| C10:C11 | 1.385 |
| C11:C12 | 1.394 |
| C12:C13 | 1.386 |
| C13:C14 | 1.395 |
| C14:C9 | 1.391 |

| angle | value (degrees) |
| --- | --- |
| C1-O2-C3 | 112.9 |
| O2-C3-O4 | 108.1 |
| C3-O4-C5 | 114.9 |
| O4-C5-N6 | 122.7 |
| O4-C5-C7 | 109.3 |
| N6-C5-C7 | 128.0 |
| C5-C7-O8 | 108.0 |
| C7-O8-C9 | 117.2 |
| O8-C9-C10 | 115.5 |
| O8-C9-C14 | 124.2 |
| C10-C9-C14 | 120.3 |
| C9-C10-C11 | 119.8 |
| C10-C11-C12 | 120.5 |
| C11-C12-C13 | 119.3 |

## COCOC(=N)Cc1ccc(C)cc1

| bond | length (Å) |
| --- | --- |
| C1-O2 | 1.417 |
| O2-C3 | 1.375 |
| C3-O4 | 1.435 |
| O4-C5 | 1.346 |
| C5=N6 | 1.268 |
| C5-C7 | 1.511 |
| C7-C8 | 1.500 |
| C8:C9 | 1.394 |
| C9:C10 | 1.390 |
| C10:C11 | 1.394 |
| C11-C12 | 1.502 |
| C11:C13 | 1.394 |
| C13:C14 | 1.390 |
| C14:C8 | 1.394 |

| angle | value (degrees) |
| --- | --- |
| C1-O2-C3 | 112.9 |
| O2-C3-O4 | 108.1 |
| C3-O4-C5 | 115.1 |
| O4-C5-N6 | 121.2 |
| O4-C5-C7 | 110.0 |
| N6-C5-C7 | 128.8 |
| C5-C7-C8 | 113.5 |
| C7-C8-C9 | 120.8 |
| C7-C8-C14 | 120.8 |
| C9-C8-C14 | 118.3 |
| C8-C9-C10 | 120.8 |
| C9-C10-C11 | 121.0 |
| C10-C11-C12 | 121.0 |
| C10-C11-C13 | 118.1 |

## COCOC(C)=N

| bond | length (Å) |
| --- | --- |
| C1-O2 | 1.417 |
| O2-C3 | 1.374 |
| C3-O4 | 1.435 |
| O4-C5 | 1.344 |
| C5-C6 | 1.497 |
| C5=N7 | 1.271 |

| angle | value (degrees) |
| --- | --- |
| C1-O2-C3 | 113.0 |
| O2-C3-O4 | 108.1 |
| C3-O4-C5 | 115.3 |
| O4-C5-C6 | 110.7 |
| O4-C5-N7 | 120.7 |
| C6-C5-N7 | 128.6 |

## COc1ccc(CC(=N)OCC#N)cc1

| bond | length (Å) |
| --- | --- |
| C1-O2 | 1.415 |
| O2-C3 | 1.357 |
| C3:C4 | 1.396 |
| C4:C5 | 1.383 |
| C5:C6 | 1.398 |
| C6-C7 | 1.500 |
| C7-C8 | 1.507 |
| C8=N9 | 1.262 |
| C8-O10 | 1.361 |
| O10-C11 | 1.418 |
| C11-C12 | 1.470 |
| C12#N13 | 1.155 |
| C6:C14 | 1.389 |
| C14:C15 | 1.394 |
| C15:C3 | 1.392 |

| angle | value (degrees) |
| --- | --- |
| C1-O2-C3 | 117.0 |
| O2-C3-C4 | 115.8 |
| O2-C3-C15 | 124.5 |
| C4-C3-C15 | 119.7 |
| C3-C4-C5 | 120.0 |
| C4-C5-C6 | 121.1 |
| C5-C6-C7 | 120.9 |
| C5-C6-C14 | 118.2 |
| C7-C6-C14 | 120.9 |
| C6-C7-C8 | 113.3 |
| C7-C8-N9 | 129.8 |
| C7-C8-O10 | 109.6 |
| N9-C8-O10 | 120.6 |
| C8-O10-C11 | 115.0 |